**Calculated conformers (gas phase, atoms numbered as in the SMILES, hydrogens last, ±0.1 kcal/mol)**

FC(F)[C@H]1C[C@@H]2NCCC[C@H]21:

{"conformer": "1", "shape": "F1-C2-C4-C5 -171°; C5 on C6 equatorial; C4 on C11 equatorial", "relative_energy_kcal_per_mol": 0.00}
{"conformer": "2", "shape": "F1-C2-C4-C5 -170°; C5 on C6 equatorial; C4 on C11 equatorial", "relative_energy_kcal_per_mol": 1.45}
{"conformer": "3", "shape": "F1-C2-C4-C5 -170°", "relative_energy_kcal_per_mol": 4.32}
{"conformer": "4", "shape": "F1-C2-C4-C5 -172°", "relative_energy_kcal_per_mol": 5.76}
{"conformer": "5", "shape": "F1-C2-C4-C5 -48°", "relative_energy_kcal_per_mol": 6.57}

FC(F)[C@H]1C[C@@H]2NCCC[C@@H]21:

{"conformer": "1", "shape": "F1-C2-C4-C5 -170°", "relative_energy_kcal_per_mol": 0.00}
{"conformer": "2", "shape": "F1-C2-C4-C5 -52°", "relative_energy_kcal_per_mol": 3.01}
{"conformer": "3", "shape": "F1-C2-C4-C5 -49°", "relative_energy_kcal_per_mol": 3.36}
{"conformer": "4", "shape": "F1-C2-C4-C5 -172°", "relative_energy_kcal_per_mol": 4.42}

C1CC[C@H]2[C@H](C1)C[C@H]1NCO[C@H]21:

{"conformer": "1", "shape": "C12 on C4 equatorial; C7 on C5 equatorial", "relative_energy_kcal_per_mol": 0.00}
{"conformer": "2", "shape": "C12 on C4 equatorial; C7 on C5 equatorial", "relative_energy_kcal_per_mol": 1.39}
{"conformer": "3", "shape": "differs in other angles", "relative_energy_kcal_per_mol": 4.66}

C1CC[C@H]2[C@H](C1)C[C@@H]1NCO[C@H]21:

{"conformer": "1", "shape": "C12 on C4 equatorial; C7 on C5 equatorial", "relative_energy_kcal_per_mol": 0.00}
{"conformer": "2", "shape": "C12 on C4 equatorial; C7 on C5 equatorial", "relative_energy_kcal_per_mol": 3.36}
{"conformer": "3", "shape": "differs in other angles", "relative_energy_kcal_per_mol": 5.99}